# Reaction enthalpies from bond strengths, calculated (gas phase, 298.15 K, bond dissociation enthalpies in kJ/mol, ±2 kJ/mol)

COCC=NCC1CC1 + hydrogen chloride, Cl -> COCC=NC(Cl)C1CC1 + hydrogen, [H][H]: ΔH 56.4 kJ/mol
  broken: C-H in COCC=NCC1CC1 349.4, Cl-H in hydrogen chloride, Cl 431.1
  formed: C-Cl in COCC=NC(Cl)C1CC1 288.7, H-H in hydrogen, [H][H] 435.4